## Enthalpies of homolysis, calculated (isolated molecules, 298.15 K, ±0.02 eV)

### CC(=S)OCCC(=O)O

{"bond": "C-O", "radicals_formed": "CC([O])=S + [CH2]CC(=O)O", "enthalpy_of_homolysis_ev": 2.783}
{"bond": "C-C", "radicals_formed": "[CH2]OC(C)=S + [CH2]C(=O)O", "enthalpy_of_homolysis_ev": 3.713}
{"bond": "C-C", "radicals_formed": "methyl radical, [CH3] + O=C(O)CCO[C]=S", "enthalpy_of_homolysis_ev": 3.930}
{"bond": "C-H", "radicals_formed": "[CH2]C(=S)OCCC(=O)O + hydrogen atom, [H]", "enthalpy_of_homolysis_ev": 3.973}
{"bond": "C-C", "radicals_formed": "[CH2]COC(C)=S + O=[C]O", "enthalpy_of_homolysis_ev": 4.038}
{"bond": "C-O", "radicals_formed": "C[C]=S + [O]CCC(=O)O", "enthalpy_of_homolysis_ev": 4.145}
{"bond": "C-H", "radicals_formed": "CC(=S)OC[CH]C(=O)O + hydrogen atom, [H]", "enthalpy_of_homolysis_ev": 4.179}
{"bond": "C-H", "radicals_formed": "CC(=S)O[CH]CC(=O)O + hydrogen atom, [H]", "enthalpy_of_homolysis_ev": 4.291}
{"bond": "C-O", "radicals_formed": "CC(=S)OCC[C]=O + hydroxyl radical, [OH]", "enthalpy_of_homolysis_ev": 4.772}
{"bond": "O-H", "radicals_formed": "CC(=S)OCCC([O])=O + hydrogen atom, [H]", "enthalpy_of_homolysis_ev": 4.780}

### CC(=S)OCCCO

{"bond": "C-O", "radicals_formed": "CC([O])=S + [CH2]CCO", "enthalpy_of_homolysis_ev": 2.893}
{"bond": "C-C", "radicals_formed": "[CH2]COC(C)=S + [CH2]O", "enthalpy_of_homolysis_ev": 3.859}
{"bond": "C-C", "radicals_formed": "[CH2]OC(C)=S + [CH2]CO", "enthalpy_of_homolysis_ev": 3.970}
{"bond": "C-C", "radicals_formed": "methyl radical, [CH3] + OCCCO[C]=S", "enthalpy_of_homolysis_ev": 3.980}
{"bond": "C-H", "radicals_formed": "[CH2]C(=S)OCCCO + hydrogen atom, [H]", "enthalpy_of_homolysis_ev": 4.069}
{"bond": "C-H", "radicals_formed": "CC(=S)OCC[CH]O + hydrogen atom, [H]", "enthalpy_of_homolysis_ev": 4.140}
{"bond": "C-O", "radicals_formed": "[CH2]CCOC(C)=S + hydroxyl radical, [OH]", "enthalpy_of_homolysis_ev": 4.162}
{"bond": "C-O", "radicals_formed": "C[C]=S + [O]CCCO", "enthalpy_of_homolysis_ev": 4.185}
{"bond": "C-H", "radicals_formed": "CC(=S)O[CH]CCO + hydrogen atom, [H]", "enthalpy_of_homolysis_ev": 4.291}
{"bond": "C-H", "radicals_formed": "CC(=S)OC[CH]CO + hydrogen atom, [H]", "enthalpy_of_homolysis_ev": 4.394}
{"bond": "O-H", "radicals_formed": "CC(=S)OCCC[O] + hydrogen atom, [H]", "enthalpy_of_homolysis_ev": 4.616}

### CC(=S)OCCCl

{"bond": "C-O", "radicals_formed": "CC([O])=S + [CH2]CCl", "enthalpy_of_homolysis_ev": 2.730}
{"bond": "C-Cl", "radicals_formed": "[CH2]COC(C)=S + chlorine atom, [Cl]", "enthalpy_of_homolysis_ev": 3.645}
{"bond": "C-C", "radicals_formed": "[CH2]OC(C)=S + [CH2]Cl", "enthalpy_of_homolysis_ev": 3.784}
{"bond": "C-C", "radicals_formed": "methyl radical, [CH3] + S=[C]OCCCl", "enthalpy_of_homolysis_ev": 3.942}
{"bond": "C-H", "radicals_formed": "[CH2]C(=S)OCCCl + hydrogen atom, [H]", "enthalpy_of_homolysis_ev": 3.974}
{"bond": "C-O", "radicals_formed": "C[C]=S + [O]CCCl", "enthalpy_of_homolysis_ev": 4.110}
{"bond": "C-H", "radicals_formed": "CC(=S)O[CH]CCl + hydrogen atom, [H]", "enthalpy_of_homolysis_ev": 4.185}
{"bond": "C-H", "radicals_formed": "CC(=S)OC[CH]Cl + hydrogen atom, [H]", "enthalpy_of_homolysis_ev": 4.224}

### CC(=S)OCCO

{"bond": "C-O", "radicals_formed": "CC([O])=S + [CH2]CO", "enthalpy_of_homolysis_ev": 2.833}
{"bond": "C-C", "radicals_formed": "[CH2]OC(C)=S + [CH2]O", "enthalpy_of_homolysis_ev": 3.776}
{"bond": "C-C", "radicals_formed": "methyl radical, [CH3] + OCCO[C]=S", "enthalpy_of_homolysis_ev": 3.917}
{"bond": "C-H", "radicals_formed": "[CH2]C(=S)OCCO + hydrogen atom, [H]", "enthalpy_of_homolysis_ev": 3.963}
{"bond": "C-H", "radicals_formed": "CC(=S)OC[CH]O + hydrogen atom, [H]", "enthalpy_of_homolysis_ev": 3.998}
{"bond": "C-O", "radicals_formed": "C[C]=S + [O]CCO", "enthalpy_of_homolysis_ev": 4.125}
{"bond": "C-O", "radicals_formed": "[CH2]COC(C)=S + hydroxyl radical, [OH]", "enthalpy_of_homolysis_ev": 4.130}
{"bond": "C-H", "radicals_formed": "CC(=S)O[CH]CO + hydrogen atom, [H]", "enthalpy_of_homolysis_ev": 4.303}
{"bond": "O-H", "radicals_formed": "CC(=S)OCC[O] + hydrogen atom, [H]", "enthalpy_of_homolysis_ev": 4.630}

### CC(=S)OCCl

{"bond": "C-O", "radicals_formed": "CC([O])=S + [CH2]Cl", "enthalpy_of_homolysis_ev": 2.626}
{"bond": "C-Cl", "radicals_formed": "[CH2]OC(C)=S + chlorine atom, [Cl]", "enthalpy_of_homolysis_ev": 3.541}
{"bond": "C-H", "radicals_formed": "[CH2]C(=S)OCCl + hydrogen atom, [H]", "enthalpy_of_homolysis_ev": 3.920}
{"bond": "C-O", "radicals_formed": "C[C]=S + [O]CCl", "enthalpy_of_homolysis_ev": 3.951}
{"bond": "C-C", "radicals_formed": "methyl radical, [CH3] + S=[C]OCCl", "enthalpy_of_homolysis_ev": 3.972}
{"bond": "C-H", "radicals_formed": "CC(=S)O[CH]Cl + hydrogen atom, [H]", "enthalpy_of_homolysis_ev": 4.254}

### CC(=S)OCN(C)C

{"bond": "C-O", "radicals_formed": "CC([O])=S + [CH2]N(C)C", "enthalpy_of_homolysis_ev": 2.636}
{"bond": "C-N", "radicals_formed": "C[N]COC(C)=S + methyl radical, [CH3]", "enthalpy_of_homolysis_ev": 3.559}
{"bond": "C-N", "radicals_formed": "[CH2]OC(C)=S + C[N]C", "enthalpy_of_homolysis_ev": 3.635}
{"bond": "C-C", "radicals_formed": "methyl radical, [CH3] + CN(C)CO[C]=S", "enthalpy_of_homolysis_ev": 3.817}
{"bond": "C-H", "radicals_formed": "[CH2]C(=S)OCN(C)C + hydrogen atom, [H]", "enthalpy_of_homolysis_ev": 3.978}
{"bond": "C-H", "radicals_formed": "[CH2]N(C)COC(C)=S + hydrogen atom, [H]", "enthalpy_of_homolysis_ev": 4.071}
{"bond": "C-O", "radicals_formed": "C[C]=S + CN(C)C[O]", "enthalpy_of_homolysis_ev": 4.136}
{"bond": "C-H", "radicals_formed": "CC(=S)O[CH]N(C)C + hydrogen atom, [H]", "enthalpy_of_homolysis_ev": 4.144}

### CC(=S)OCOc1ccccc1

{"bond": "C-O", "radicals_formed": "CC([O])=S + [CH2]Oc1ccccc1", "enthalpy_of_homolysis_ev": 2.797}
{"bond": "C-O", "radicals_formed": "[CH2]OC(C)=S + phenoxy radical, [O]c1ccccc1", "enthalpy_of_homolysis_ev": 2.975}
{"bond": "C-C", "radicals_formed": "methyl radical, [CH3] + S=[C]OCOc1ccccc1", "enthalpy_of_homolysis_ev": 3.921}
{"bond": "C-H", "radicals_formed": "[CH2]C(=S)OCOc1ccccc1 + hydrogen atom, [H]", "enthalpy_of_homolysis_ev": 3.945}
{"bond": "C-O", "radicals_formed": "C[C]=S + [O]COc1ccccc1", "enthalpy_of_homolysis_ev": 3.997}
{"bond": "C-O", "radicals_formed": "CC(=S)OC[O] + phenyl radical, [c]1ccccc1", "enthalpy_of_homolysis_ev": 4.139}
{"bond": "C-H", "radicals_formed": "CC(=S)O[CH]Oc1ccccc1 + hydrogen atom, [H]", "enthalpy_of_homolysis_ev": 4.264}
{"bond": "C-H", "radicals_formed": "CC(=S)OCOc1c[c]ccc1 + hydrogen atom, [H]", "enthalpy_of_homolysis_ev": 4.888}
{"bond": "C-H", "radicals_formed": "CC(=S)OCOc1[c]cccc1 + hydrogen atom, [H]", "enthalpy_of_homolysis_ev": 4.896}
{"bond": "C-H", "radicals_formed": "CC(=S)OCOc1cc[c]cc1 + hydrogen atom, [H]", "enthalpy_of_homolysis_ev": 4.932}

### CC(=S)OCP(C)C

{"bond": "C-O", "radicals_formed": "CC([O])=S + [CH2]P(C)C", "enthalpy_of_homolysis_ev": 2.496}
{"bond": "C-P", "radicals_formed": "[CH2]OC(C)=S + C[P]C", "enthalpy_of_homolysis_ev": 3.078}
{"bond": "C-P", "radicals_formed": "C[P]COC(C)=S + methyl radical, [CH3]", "enthalpy_of_homolysis_ev": 3.241}
{"bond": "C-O", "radicals_formed": "C[C]=S + CP(C)C[O]", "enthalpy_of_homolysis_ev": 3.796}
{"bond": "C-C", "radicals_formed": "methyl radical, [CH3] + CP(C)CO[C]=S", "enthalpy_of_homolysis_ev": 3.878}
{"bond": "C-H", "radicals_formed": "[CH2]C(=S)OCP(C)C + hydrogen atom, [H]", "enthalpy_of_homolysis_ev": 3.969}
{"bond": "C-H", "radicals_formed": "CC(=S)O[CH]P(C)C + hydrogen atom, [H]", "enthalpy_of_homolysis_ev": 4.106}
{"bond": "C-H", "radicals_formed": "[CH2]P(C)COC(C)=S + hydrogen atom, [H]", "enthalpy_of_homolysis_ev": 4.255}